# Conformers of CO[C@@H]1CN(C(=O)Nc2ncnnc2P(C)C)C[C@@H](C(C)=O)CS1 (calculated, gas phase, atoms numbered as in the SMILES, hydrogens last, ±0.1 kcal/mol)

conformer: shape | relative energy (kcal/mol)
1: C1-O2-C3-C4 -163°; C4-N5-C6-O7 1°; N5-C6-N8-C9 174°; C6-N8-C9-N10 136°; N13-C14-P15-C16 38°; hydrogen bond N8-H···O22 1.89 Å | 0.00
2: C1-O2-C3-C4 -164°; C4-N5-C6-O7 14°; N5-C6-N8-C9 61°; C6-N8-C9-N10 -11°; N13-C14-P15-C16 6° | 3.53
3: C1-O2-C3-C4 -163°; C4-N5-C6-O7 -170°; N5-C6-N8-C9 178°; C6-N8-C9-N10 54°; N13-C14-P15-C16 -94° | 5.01
4: C1-O2-C3-C4 -166°; C4-N5-C6-O7 -173°; N5-C6-N8-C9 -172°; C6-N8-C9-N10 -134°; N13-C14-P15-C16 -38° | 7.22
5: C1-O2-C3-C4 -164°; C4-N5-C6-O7 -1°; N5-C6-N8-C9 178°; C6-N8-C9-N10 138°; N13-C14-P15-C16 42°; hydrogen bond N8-H···O22 1.90 Å | 7.50